Acidities of N#CC1CCCC1C#N (calculated, isolated molecules, 298.15 K, from a machine-learned potential, ±2 kJ/mol)

ion formed: atom; deprotonation enthalpy (kJ/mol)
N#C[C-]1CCCC1C#N: C; 1512.5